Conformers (computed, isolated molecules, atoms numbered as in the SMILES, hydrogens last, from a machine-learned potential, ±0.004 eV)

**CC(=O)Nc1cccc(C#CC[C@]2(C)OCCCN[C@]2(C)C#N)c1**

| conformer | shape | relative energy (eV) |
| --- | --- | --- |
| 1 | C1-C2-N4-C5 178°; C2-N4-C5-C6 0°; C11-C12-C13-C14 56° | 0.000 |
| 2 | C1-C2-N4-C5 -178°; C2-N4-C5-C6 176°; C11-C12-C13-C14 -51° | 0.011 |
| 3 | C1-C2-N4-C5 180°; C2-N4-C5-C6 6°; C11-C12-C13-C14 -48° | 0.011 |
| 4 | C1-C2-N4-C5 -178°; C2-N4-C5-C6 -1°; C11-C12-C13-C14 -51° | 0.013 |
| 5 | C1-C2-N4-C5 -180°; C2-N4-C5-C6 1°; C11-C12-C13-C14 51° | 0.083 |

**O=C(O)C(=O)c1ccc(Cl)cc1**

| conformer | shape | relative energy (eV) |
| --- | --- | --- |
| 1 | O1-C2-O3-H13 -179°; O1-C2-C4-O5 179°; C2-C4-C6-C7 180°; hydrogen bond O3-H···O5 1.92 Å | 0.000 |
| 2 | O1-C2-O3-H13 1°; O1-C2-C4-O5 -130°; C2-C4-C6-C7 -178° | 0.122 |
| 3 | O1-C2-O3-H13 0°; O1-C2-C4-O5 -180°; C2-C4-C6-C7 179° | 0.158 |

**C=C/C=C(/COC)C(=O)CC(=O)O**

| conformer | shape | relative energy (eV) |
| --- | --- | --- |
| 1 | C1-C2-C3-C4 -180°; C3-C4-C5-O6 -125°; C4-C5-O6-C7 70°; C3-C4-C8-O9 25°; C4-C8-C10-C11 68° | 0.000 |
| 2 | C1-C2-C3-C4 179°; C3-C4-C5-O6 -126°; C4-C5-O6-C7 69°; C3-C4-C8-O9 31°; C4-C8-C10-C11 171°; hydrogen bond O13-H···O9 1.72 Å | 0.001 |
| 3 | C1-C2-C3-C4 180°; C3-C4-C5-O6 122°; C4-C5-O6-C7 178°; C3-C4-C8-O9 -22°; C4-C8-C10-C11 -71° | 0.031 |
| 4 | C1-C2-C3-C4 -178°; C3-C4-C5-O6 -19°; C4-C5-O6-C7 -80°; C3-C4-C8-O9 -147°; C4-C8-C10-C11 -123°; hydrogen bond O13-H···O9 1.90 Å | 0.093 |
| 5 | C1-C2-C3-C4 -176°; C3-C4-C5-O6 0°; C4-C5-O6-C7 -179°; C3-C4-C8-O9 -128°; C4-C8-C10-C11 76° | 0.117 |